# Geometry (calculated, isolated molecules, Å, at the energy minimum)

## CCO/C=C(/OC)[C@H]1NN[C@@H](C)[C@@H]1NC, C10H21N3O2

36
CCO/C=C(/OC)[C@H]1NN[C@@H](C)[C@@H]1NC C10H21N3O2
H 0.6251 2.3978 0.5302
H -2.2314 -3.8600 -1.1579
H 3.0806 -0.1663 -0.1012
H -1.8799 -0.2136 1.2230
C -2.2273 -2.8562 -0.7359
H 0.7741 -0.5599 0.4879
O -1.3537 -0.6613 -0.9607
H 4.0262 0.9840 0.8703
C 0.0507 1.4834 0.3795
C 3.0348 0.7645 0.4799
C -0.0401 1.2841 -1.1078
H -0.5010 -2.0364 1.9772
H -0.9134 -1.4980 3.6123
H -0.2601 -2.3362 -1.4695
H -0.4547 2.2299 -3.5707
H -3.2392 -2.4583 -0.7716
C -1.2902 -1.9687 -1.5161
O 0.5792 2.3010 -1.7784
N -1.2867 1.6359 1.0105
C 0.7481 0.3297 1.1345
H 2.7544 1.5667 -0.2023
C -0.2113 -1.3688 2.7906
H -0.7453 0.1514 -2.7822
H 0.1014 0.7335 3.1262
C -0.6710 0.2687 -1.7095
H -1.9193 -2.9236 0.3058
H 2.4008 0.0311 2.2590
C -0.1970 0.0664 2.3108
H 1.0755 1.3189 -3.5329
H 1.0984 3.0993 -3.5452
H 0.7767 -1.6726 3.1372
H -1.2516 2.4307 1.6349
H -1.5842 -1.9261 -2.5696
C 0.5680 2.2231 -3.1874
N 2.0797 0.7093 1.5788
N -1.5165 0.4968 1.8502

Rotational constants (GHz): 0.595, 0.547, 0.375

## CCO/C=C(\OC)[C@H]1NN[C@H](C)[C@H]1NC, C10H21N3O2

36
CCO/C=C(\OC)[C@H]1NN[C@H](C)[C@H]1NC C10H21N3O2
H 2.6422 2.8004 1.5017
H 1.4507 1.1817 0.3188
C -0.9633 0.3687 0.1941
N -1.2771 -0.5523 1.3086
H -0.2748 -3.8139 -1.5436
H 2.7562 -3.4562 -1.7950
C -2.6252 2.0648 2.1219
H 0.6277 -3.7466 -3.0623
H 0.2664 0.8814 -3.8502
H -0.1693 -0.0243 2.8354
C 1.7957 -3.2586 -1.3248
H 1.3433 3.6347 0.6236
C -0.4428 1.6538 0.8742
H -2.2507 -0.8138 1.2535
H -0.7172 2.5371 0.2832
H 1.1762 3.2761 2.3461
H 0.8717 -5.0964 -1.9448
H -3.1212 1.9474 3.0831
H -0.6554 2.1443 2.9822
C 0.6231 -1.3745 -0.6118
C -0.0083 -0.2126 -0.8070
H 0.3765 -1.9498 0.2704
C -1.1882 1.5856 2.2122
H -1.8707 0.6356 -0.3561
H -3.1870 1.4934 1.3823
H -0.2056 -0.7542 -3.3267
C 0.4534 0.0920 -3.1282
H 1.4859 -0.2401 -3.1915
N -1.1257 0.1600 2.5552
C 0.6859 -4.0249 -2.0113
O 1.6122 -1.8501 -1.4254
O 0.1609 0.6549 -1.8540
H 1.8672 -3.5369 -0.2694
H -2.6636 3.1145 1.8312
N 0.9884 1.5863 1.1224
C 1.5628 2.8927 1.4023

Rotational constants (GHz): 0.938, 0.341, 0.310

## CCO/C=C/[C@H](C(=O)c1cscn1)C1(F)CCCCC1, C15H20FNO2S

40
CCO/C=C/[C@H](C(=O)c1cscn1)C1(F)CCCCC1 C15H20FNO2S
C 1.9359 1.3013 -3.7065
H 0.1488 -2.0871 -0.9785
C 1.5818 1.3713 -2.3866
H 2.9070 -1.6824 2.1057
H -4.7424 1.1856 1.3711
H 0.4044 -4.0330 0.5675
C 0.5050 0.5384 -1.7945
H 3.8577 3.6253 -2.0009
H 1.9891 -1.4015 3.5764
H 0.8350 1.4758 0.0871
N 2.2958 2.2711 -1.6311
H -3.4632 1.3218 -1.4104
F 2.2464 -0.7316 -0.2448
C 1.1341 -2.8845 2.2510
C -1.6181 1.6825 0.8221
H 1.9485 -3.2441 0.2947
H -3.5615 0.0217 0.7678
C 0.3027 0.6013 -0.2872
C 0.9720 -0.6310 0.3593
H -0.9472 2.4031 1.2716
S 3.2054 2.3869 -4.0223
H 0.2312 -0.2257 2.3070
C -3.9010 1.0573 0.6945
O -0.1796 -0.1695 -2.5068
C -1.1598 0.7162 0.0208
H 0.1472 -2.8255 2.7213
C 3.1790 2.8725 -2.3694
C -4.2998 1.4151 -0.7221
C 0.9663 -3.1173 0.7542
H -1.8178 0.0124 -0.4669
H 1.7954 0.5076 1.9613
H 1.5058 0.6664 -4.4613
C 1.2043 -0.4023 1.8422
C 1.8955 -1.5891 2.5061
H -4.6664 2.4388 -0.7595
H 1.6555 -3.7251 2.7105
H -5.0954 0.7502 -1.0575
O -2.8917 1.9234 1.2065
C 0.2506 -1.9416 0.0964
H -0.7567 -1.8546 0.5112

Rotational constants (GHz): 0.334, 0.221, 0.157

## CCO/C=C\[C@H](C(=O)c1cscn1)C1(F)CCCCC1, C15H20FNO2S

40
CCO/C=C\[C@H](C(=O)c1cscn1)C1(F)CCCCC1 C15H20FNO2S
H -0.6324 -2.5273 0.8237
C 0.4767 0.1492 -0.6010
H -2.9108 -3.4034 0.2596
H -1.3046 -1.7469 -0.6042
C -3.9040 -1.4811 0.3398
H 4.6749 2.1694 -0.8304
S 2.8450 -2.0834 -2.8589
C 1.4211 2.1647 1.2794
H 2.9220 3.7527 -0.0220
O 2.3420 1.8066 0.3383
H -3.8641 -1.3463 -0.7457
H 1.5878 3.1188 1.7685
C 0.1849 0.0416 0.8923
H -4.4962 0.5689 0.6930
C 2.6549 2.8509 -0.5811
H -2.8901 -2.6390 1.8405
H 3.5222 1.4743 -1.9756
H 0.8563 -0.7131 1.3059
H 1.7672 3.0666 -1.1818
C 2.8497 -2.4961 -1.1860
C 1.4215 -0.8326 -1.1979
H 1.3165 -0.2078 -3.2970
C -1.4257 -1.8632 0.4772
H -2.2483 0.6831 -0.3297
H 3.4641 -3.3008 -0.8140
O -0.0607 0.9707 -1.3166
C -2.3502 0.4612 0.7336
C -3.7270 -0.1301 1.0234
H 4.0596 3.1484 -2.1707
C 0.4134 1.3541 1.5889
F -1.3292 -0.6903 2.5172
C -2.8044 -2.4452 0.7696
H -0.2336 1.6226 2.4109
H -3.8471 -0.2541 2.1015
C 3.8003 2.3817 -1.4420
C 1.7151 -0.8547 -2.5348
H -2.2144 1.4017 1.2680
H -4.8843 -1.8979 0.5738
C -1.2381 -0.4981 1.1220
N 2.0701 -1.7755 -0.4376

Rotational constants (GHz): 0.436, 0.233, 0.177

## CCO/C=C/[C@H]1CC[C@](/C=N\O)(S(C)(=O)=O)S1, C10H17NO4S2

34
CCO/C=C/[C@H]1CC[C@](/C=N\O)(S(C)(=O)=O)S1 C10H17NO4S2
H -0.5175 -1.9849 -1.1184
C -2.7816 0.3642 1.0963
H -5.6619 0.9205 -0.2066
H 1.4867 -2.5069 1.0993
H -2.4736 0.4098 2.1327
C -4.0940 2.0452 -1.1573
C 1.9645 -0.7612 -0.1128
O 2.0257 -0.5157 2.5167
S 0.6529 0.4921 -0.2414
C 1.2663 -2.1419 0.0969
O 2.8945 1.3894 -1.6379
H -2.2342 -0.1520 -0.8889
H 4.1934 1.2184 2.2268
H 2.8623 1.8209 1.1885
H -4.5645 2.0475 -2.1402
C 3.6565 1.0885 1.2896
H 3.2972 -1.7825 -1.5547
H -4.3716 -0.0879 -0.8617
H 3.2153 1.9551 -2.3446
H -3.0152 2.0182 -1.2928
C -0.5986 -0.6065 0.5118
H -0.7829 -2.7637 0.4475
H 4.3358 1.1156 0.4445
C -1.9596 -0.1181 0.1574
N 3.3513 0.1293 -2.0286
S 2.9440 -0.5181 1.4130
O 3.9990 -1.4931 1.3776
C -4.5873 0.8571 -0.3585
O -4.0398 0.8302 0.9573
C -0.2389 -1.9685 -0.0634
H 1.6721 -2.8656 -0.6067
H -0.4501 -0.5971 1.5925
H -4.3544 2.9708 -0.6481
C 2.9081 -0.8089 -1.2858

Rotational constants (GHz): 0.725, 0.205, 0.189

## CCO/C=C/[C@H]1CC[C@@](/C=N/O)(S(C)(=O)=O)S1, C10H17NO4S2

34
CCO/C=C/[C@H]1CC[C@@](/C=N/O)(S(C)(=O)=O)S1 C10H17NO4S2
S 2.2827 0.2427 0.9440
H -3.6874 1.0829 -0.1412
O -2.9396 2.2529 -1.5901
H 3.1651 -1.3492 -0.5649
H -2.5637 -0.4182 1.2356
H 0.8793 -2.5972 0.0385
H 1.6908 -1.3707 3.4476
H 4.3572 -0.1551 0.0171
C 1.4511 -1.8087 2.4831
H -1.0164 2.9935 -1.6266
C -1.6201 0.6743 -0.3340
H -2.5778 4.5783 -2.7626
C -1.5886 -0.3482 0.7528
N 1.5766 -3.0566 2.2641
O 2.7693 0.8321 2.1566
H -1.3304 4.0242 -3.8854
H -2.9604 3.3444 -3.9682
O 1.8211 1.0729 -0.1309
C 0.9514 -0.9109 1.3924
C 0.4090 -1.6227 0.1452
H -0.6817 0.9152 -0.8143
C -2.1897 3.7123 -3.2943
S -0.4027 0.1146 2.0767
O 2.0339 -3.7127 3.4103
C -2.7575 1.3014 -0.6508
C -1.7797 2.6359 -2.3220
H -1.3354 -2.4611 1.0839
H 3.8676 -1.5055 1.0801
C -1.1000 -1.7278 0.3117
H -1.3805 1.7605 -2.8417
C 3.5445 -0.8185 0.3037
H -1.5840 -2.0277 -0.6177
H 2.0578 -4.6310 3.1320
H 0.6382 -1.0164 -0.7308

Rotational constants (GHz): 0.690, 0.214, 0.185